# Binding of pairs of molecules (computed, gas phase, best geometry found, against the relaxed molecules far apart, ±0.004 eV)

| pair | binding energy (eV) |
| --- | --- |
| BCF with ClC(Cl)Cl (chloroform) | 0.159 |
| COCCSC with O=c1cc[nH]c(=O)[nH]1 (uracil) | 0.445 |
| C[N+](C)(C)C (tetramethylammonium) with O=C=O (carbon dioxide) | 0.197 |
| C[P@@H]C1CCC1 with CO (methanol) | 0.226 |
| CS (methanethiol) with CBr (bromomethane) | 0.142 |
| CC#CC with CN(C)C (trimethylamine) | 0.160 |
| C/C(O)=C/CN with CCO (ethanol) | 0.098 |
| O=CC[SiH2]O with C#N (hydrogen cyanide) | 0.211 |
| CC[C@@H](Br)CN with CC(N)=O (acetamide) | 0.441 |
| C1O[C@@H]1[C@@H]1CS1 with COC=O (methyl formate) | 0.218 |
| N#CCCF with CO (methanol) | 0.253 |
| C[P@@H]C(C)(C)C with CO (methanol) | 0.240 |